Computed bonds broken and formed (gas phase, 298.15 K, bond dissociation enthalpies in kJ/mol, machine-learned potential, ±2 kJ/mol)

CCNC(=O)NCC(N)=O + bromine, BrBr -> CCNC(=O)NBr + NC(=O)CBr: ΔH 69 kJ/mol
  broken: N-C in CCNC(=O)NCC(N)=O 371, Br-Br in bromine, BrBr 192
  formed: N-Br in CCNC(=O)NBr 217, C-Br in NC(=O)CBr 277